Conformers of CCOC1(OCC)CC[C@@H]2C[C@@H]2C1, calculated (gas phase, atoms numbered as in the SMILES, hydrogens last, ±0.4 kJ/mol):

{"conformer": "1", "shape": "C1-C2-O3-C4 169°; C2-O3-C4-O5 -60°; O3-C4-O5-C6 -58°; C4-O5-C6-C7 172°", "energy_above_the_lowest_kj_per_mol": 0.0}
{"conformer": "2", "shape": "C1-C2-O3-C4 -162°; C2-O3-C4-O5 59°; O3-C4-O5-C6 60°; C4-O5-C6-C7 -164°", "energy_above_the_lowest_kj_per_mol": 2.7}
{"conformer": "3", "shape": "C1-C2-O3-C4 111°; C2-O3-C4-O5 57°; O3-C4-O5-C6 59°; C4-O5-C6-C7 -167°", "energy_above_the_lowest_kj_per_mol": 7.1}